Computed proton affinities (gas phase, 298.15 K, ±0.4 kcal/mol)

**CS(=O)CCF**

ion formed	atom	proton affinity (kcal/mol)
CS(=[OH+])CCF	O	210.3

**CS(=O)CCO**

ion formed	atom	proton affinity (kcal/mol)
CS(=[OH+])CCO	O	213.3

**CS(=O)CCS**

ion formed	atom	proton affinity (kcal/mol)
CS(=[OH+])CCS	O	214.5

**CS(=O)CCc1ccc(N)cc1**

ion formed	atom	proton affinity (kcal/mol)
CS(=[OH+])CCc1ccc(N)cc1	O	223.3
CS(=O)CCc1ccc([NH3+])cc1	N	213.8